# Heats of reaction (computed, gas phase, 298.15 K, from a machine-learned potential, ±0.6 kcal/mol)

reaction: type | heat of reaction (kcal/mol) | ΔG (kcal/mol)
- C=CC(=O)CC(N)=O + O ⇌ CC(O)C(=O)CC(N)=O: addition of water to the C=C bond | -12.5 | -0.8
- C=CC(=O)CC(N)=O + ClCl ⇌ C=CC(=O)C(Cl)C(N)=O + Cl: chlorination of a saturated carbon | -24.1 | -23.6
- C=CC(=O)CC(N)=O + CN ⇌ C=CC(CC(N)=O)=NC + O: imine formation with methylamine | -1.8 | -0.5
- C=CC(=O)CC(N)=O + O ⇌ C=CC(O)(O)CC(N)=O: hydration of the carbonyl group | -6.4 | 5.7
- C=CC(=O)CC1CCC1 + C#N ⇌ C=CC(O)(C#N)CC1CCC1: addition of hydrogen cyanide to the carbonyl group | -9.3 | 2.2
- C=CC(=O)CC1CCC1 + [H][H] ⇌ C=CC(=O)CC(C)CC: opening of the four-membered ring with hydrogen | -34.8 | -27.4
- C=CC(=O)CC1CCC1 + Cl ⇌ CC(Cl)C(=O)CC1CCC1: addition of hydrogen chloride to the C=C bond | -14.5 | -3.8
- C=CC(=O)CC1CCC1 + ClCl ⇌ C=CC(=O)CC1CCC1Cl + Cl: chlorination of a saturated carbon | -32.7 | -32.3
- C=CC(=O)CCC(=O)O + CN ⇌ C=CC(=O)CCC(=O)NC + O: condensation of the acid with methylamine | -7.1 | -6.1
- C=CC(=O)CCC(=O)O + BrBr ⇌ O=C(O)CCC(=O)C(Br)CBr: addition of bromine to the C=C bond | -26.2 | -14.6
- C=CC(=O)CCC(=O)O + NO ⇌ C=CC(CCC(=O)O)=NO + O: oxime formation | -11.3 | -9.7
- C=CC(=O)CCC(=O)O + C#N ⇌ C=CC(O)(C#N)CCC(=O)O: addition of hydrogen cyanide to the carbonyl group | -8.1 | 3.4
- C=CC(=O)CCC(C)=O + CN ⇌ C=CC(CCC(C)=O)=NC + O: imine formation with methylamine | -0.8 | 0.4
- C=CC(=O)CCC(C)=O + O ⇌ C=CC(O)(O)CCC(C)=O: hydration of the carbonyl group | -4.3 | 7.7
- C=CC(=O)CCC(C)=O + C ⇌ C=CC + CC(=O)CCC=O: exchange of groups with methane | 9.8 | 7.5
- C=CC(=O)CCC(C)=O + C#N ⇌ C=CC(=O)CCC(C)(O)C#N: addition of hydrogen cyanide to the carbonyl group | -11.3 | 0.9
- C=CC(=O)CCCl + C#N ⇌ C=CC(O)(C#N)CCCl: addition of hydrogen cyanide to the carbonyl group | -8.6 | 2.7
- C=CC(=O)CCCl + C ⇌ C=CC(C)=O + CCCl: exchange of groups with methane | 1.9 | 0.0
- C=CC(=O)CCCl + [H][H] ⇌ C=CC(O)CCCl: hydrogenation of the C=O bond | -13.9 | -5.1
- C=CC(=O)CCCl + O ⇌ C=CC(O)(O)CCCl: hydration of the carbonyl group | -4.1 | 8.2
- C=CC(=O)CCc1ccccc1 + NO ⇌ C=CC(CCc1ccccc1)=NO + O: oxime formation | -12.4 | -10.3
- C=CC(=O)CCc1ccccc1 + C ⇌ C=C + CC(=O)CCc1ccccc1: exchange of groups with methane | 4.8 | 4.0
- C=CC(=O)CCc1ccccc1 + [H][H] ⇌ CCC(=O)CCc1ccccc1: hydrogenation of the C=C bond | -30.8 | -21.8
- C=CC(=O)CCc1ccccc1 + CO ⇌ C=CC(O)(CCc1ccccc1)OC: addition of methanol to the carbonyl group | -7.9 | 5.8
- C=CC(=O)CCl + [H][H] ⇌ CCC(=O)CCl: hydrogenation of the C=C bond | -31.0 | -22.5
- C=CC(=O)CCl + Br ⇌ CC(Br)C(=O)CCl: addition of hydrogen bromide to the C=C bond | -16.9 | -5.9
- C=CC(=O)CCl + ClCl ⇌ C=CC(=O)C(Cl)Cl + Cl: chlorination of a saturated carbon | -25.9 | -25.1
- C=CC(=O)CCl + C ⇌ C=CC(C)=O + CCl: exchange of groups with methane | 0.1 | -0.8
- C=CC(=O)COC(C)=O + ClCl ⇌ C=CC(=O)COC(=O)CCl + Cl: chlorination of a saturated carbon | -22.5 | -21.7
- C=CC(=O)COC(C)=O + BrBr ⇌ CC(=O)OCC(=O)C(Br)CBr: addition of bromine to the C=C bond | -25.8 | -14.4
- C=CC(=O)COC(C)=O + NO ⇌ C=CC(COC(C)=O)=NO + O: oxime formation | -11.7 | -10.5
- C=CC(=O)COC(C)=O + ClCl ⇌ C=CC(=O)C(Cl)OC(C)=O + Cl: chlorination of a saturated carbon | -26.5 | -26.2
- C=CC(=O)COC(F)(F)F + [H][H] ⇌ CCC(=O)COC(F)(F)F: hydrogenation of the C=C bond | -31.5 | -22.9
- C=CC(=O)COC(F)(F)F + O ⇌ O=C(CCO)COC(F)(F)F: addition of water to the C=C bond | -10.7 | 0.9
- C=CC(=O)COC(F)(F)F + Cl ⇌ CC(Cl)C(=O)COC(F)(F)F: addition of hydrogen chloride to the C=C bond | -14.4 | -3.2
- C=CC(=O)COC(F)(F)F + NO ⇌ C=CC(COC(F)(F)F)=NO + O: oxime formation | -13.2 | -11.1
- C=CC(=O)CP(C)C + BrBr ⇌ CP(C)CC(=O)C(Br)CBr: addition of bromine to the C=C bond | -26.4 | -15.4
- C=CC(=O)CP(C)C + Br ⇌ CP(C)CC(=O)CCBr: addition of hydrogen bromide to the C=C bond | -16.8 | -6.9
- C=CC(=O)CP(C)C + C=CC=C ⇌ CP(C)CC(=O)C1CC=CCC1: Diels-Alder reaction with 1,3-butadiene | -39.4 | -25.1
- C=CC(=O)CP(C)C + ClCl ⇌ C=CC(=O)C(Cl)P(C)C + Cl: chlorination of a saturated carbon | -26.3 | -26.2
- C=CC(=O)CS + BrBr ⇌ O=C(CS)C(Br)CBr: addition of bromine to the C=C bond | -26.8 | -15.3
- C=CC(=O)CS + Cl ⇌ O=C(CS)CCCl: addition of hydrogen chloride to the C=C bond | -14.2 | -3.9
- C=CC(=O)CS + Br ⇌ O=C(CS)CCBr: addition of hydrogen bromide to the C=C bond | -16.4 | -6.0
- C=CC(=O)CS + Br ⇌ CC(Br)C(=O)CS: addition of hydrogen bromide to the C=C bond | -17.5 | -6.6
- C=CC(=O)CS(C)=O + O ⇌ CC(O)C(=O)CS(C)=O: addition of water to the C=C bond | -15.0 | -3.4
- C=CC(=O)CS(C)=O + C#N ⇌ C=CC(O)(C#N)CS(C)=O: addition of hydrogen cyanide to the carbonyl group | -10.1 | 1.3
- C=CC(=O)CS(C)=O + O ⇌ C=CC(O)(O)CS(C)=O: hydration of the carbonyl group | -6.6 | 5.4
- C=CC(=O)CS(C)=O + [H][H] ⇌ C=CC(O)CS(C)=O: hydrogenation of the C=O bond | -16.0 | -7.2